Geometry, calculated (isolated molecules, Å, at the energy minimum):

**CN(C)c1nnc(S(C)(=O)=O)[nH]1, C5H10N4O2S**

Rotational constants (GHz): 2.119, 0.453, 0.408

22
C5H10N4O2S
N 0.2254 -0.4564 0.3091
C -0.1864 1.6753 3.5449
O 2.2449 1.2187 2.7754
H -1.2845 -0.8443 -3.8781
N -0.0073 1.7326 0.3846
H -0.1703 2.6435 3.0517
N -0.3864 1.3003 -0.8715
C -0.2482 -0.0121 -0.8891
H -1.4675 0.7003 -3.0225
H 0.1772 1.7521 4.5672
H -0.2910 -2.6669 -2.8417
O 0.7569 -0.7376 3.1122
C 0.1466 -2.0852 -2.0350
N -0.5806 -0.8338 -1.9298
S 0.9482 0.6269 2.7072
H 0.1201 0.2210 -3.6324
C -0.8114 -0.1465 -3.1919
C 0.3498 0.6803 1.0569
H -1.1750 1.2284 3.5110
H 0.0428 -2.6686 -1.1220
H 1.2111 -1.9363 -2.2452
H 0.3857 -1.3918 0.6388

**Nc1cccc(N)c1CO, C7H10N2O**

Rotational constants (GHz): 1.761, 1.399, 0.817

20
C7H10N2O
H 2.2988 -1.9612 -0.7617
H 0.3961 1.3245 2.0162
N -1.6978 1.4726 -1.1029
H -1.1276 1.8208 1.2715
H -1.4145 0.4882 3.1626
H -2.1661 1.4173 -1.9927
N 1.5189 -0.9539 1.5797
C -0.0722 0.2651 0.2474
C -0.4967 0.9619 1.4989
H -2.3703 1.4114 -0.3557
H 2.1167 -1.7638 1.5767
H -0.5681 0.1939 -3.1134
H 0.8205 -1.0167 2.3053
C 1.4863 -1.2505 -0.8313
C -0.1280 -0.0376 -2.1526
O -1.1960 0.0345 2.3458
H 1.3349 -1.3694 -2.9614
C 0.9400 -0.9175 -2.0621
C -0.6466 0.5490 -0.9967
C 0.9716 -0.6685 0.3263

**CC(C)(C)c1ccc(S(C)(=O)=O)nn1, C9H14N2O2S**

Rotational constants (GHz): 1.668, 0.306, 0.290

28
C9H14N2O2S
S -1.4427 -2.3859 -2.6002
O -0.4996 -2.4969 -3.6700
H 2.0351 1.4266 3.2576
C -0.2105 -1.9786 -0.1788
C 0.4090 0.2351 0.4514
H -0.4658 2.7629 0.8701
C -2.8101 -1.4263 -3.1530
N -0.6865 -0.0741 -1.5624
H 0.8326 0.1421 3.2238
H -0.2954 -3.0455 -0.0361
H 0.3807 3.0583 2.3985
O -1.9276 -3.5669 -1.9461
H 2.9395 1.2888 0.3318
C 1.6021 0.6439 2.6357
H -2.4404 -0.4790 -3.5310
H 0.8099 -1.5221 1.6462
H -3.2689 -2.0163 -3.9433
C -0.7207 -1.3760 -1.3218
C -0.0515 2.2895 1.7573
C 0.3840 -1.1356 0.7337
H 2.5854 2.7631 1.2395
H 2.3925 -0.0728 2.4095
C 2.1496 1.9880 0.6086
H -3.5007 -1.2848 -2.3270
C 1.0285 1.2745 1.3707
H 1.7626 2.4480 -0.2978
H -0.8629 1.8065 2.3032
N -0.1280 0.7336 -0.6699

**C#CC[C@@H]1CCC=C1N, C8H11N**

Rotational constants (GHz): 2.932, 1.236, 0.962

20
C8H11N
N -0.3343 0.5947 2.0457
C -3.3605 0.7976 0.1448
H -0.2935 0.0320 2.8805
H -4.2577 1.1254 0.6085
H 0.0511 1.6832 -0.4154
C 0.4013 0.0793 0.9831
H 1.6663 -2.0065 -0.7818
H -1.2869 0.8187 1.8034
C -1.1122 -0.0083 -1.0448
C -2.3508 0.4171 -0.3947
H 1.2240 -0.1039 -2.2017
H -1.1570 0.2849 -2.0950
C 1.4228 0.1422 -1.1584
H 3.0687 -1.0510 -0.3477
H -1.0417 -1.0977 -1.0151
C 1.3826 -0.8331 1.0095
H 1.6945 -1.3763 1.8908
C 1.9782 -1.0486 -0.3547
C 0.1559 0.5964 -0.4142
H 2.1493 0.9536 -1.1427

**NN[C@@H](CC[C@@H]1OCS[C@@H]2CCCC[C@@H]12)c1ccccn1, C16H25N3OS**

Rotational constants (GHz): 0.395, 0.240, 0.210

46
C16H25N3OS
C -1.4031 -0.8614 1.6696
H 1.7904 -2.3683 -3.4100
H 0.0988 -1.4540 3.0218
H -2.1903 2.3294 1.1841
H 0.6608 -0.2016 1.9265
H 3.4844 0.6814 -0.9250
H -2.8146 0.0302 0.3382
C 2.8493 -0.1836 -1.0701
C -1.7451 -0.2370 0.3260
H -0.9416 3.2607 -2.6720
H 3.2707 -0.3622 -3.1645
H -1.9910 -1.7934 -2.5474
C 0.7676 -2.2037 1.1495
H 0.1041 0.7657 -0.0889
N 2.2065 -0.6261 0.0169
H 2.5755 -2.1747 2.0666
H -2.4547 1.8520 -1.3207
C -1.3851 1.6124 -1.3643
H 0.7136 3.1387 0.7143
C -0.7757 3.9281 -0.6160
C -0.6076 2.8770 -1.7064
S -1.1450 0.4135 -2.7018
H -1.9488 -1.8058 1.7270
H -3.1193 -0.6161 -1.8249
O -1.5692 -1.2656 -0.6478
C -2.0692 -0.9185 -1.9067
C 0.0718 -1.1192 1.9836
N 1.3963 -3.4964 3.0617
H -0.1914 4.8159 -0.8611
C 1.4095 -1.6897 -0.1185
H 0.0481 -2.9819 0.8945
C 2.7336 -0.7691 -2.3205
H -0.7842 1.7048 2.0315
H 0.5877 -3.2080 -1.3877
H -0.5061 4.1120 1.5206
H 0.4508 2.6184 -1.8088
N 1.8638 -2.8697 1.8653
H -1.8239 4.2386 -0.5711
C -1.1254 2.0947 1.0722
C -0.3560 3.3683 0.7368
C 1.9107 -1.8824 -2.4519
H -1.8147 -0.2208 2.4513
H 1.9678 -4.3159 3.2075
H 1.5121 -2.8953 3.8695
C 1.2430 -2.3507 -1.3342
C -0.9550 1.0293 -0.0148